Conformers of C[Si](C)(C)[C@@H](O)CBr, computed (gas phase, atoms numbered as in the SMILES, hydrogens last, machine-learned potential, ±0.004 eV)

conformer: shape, energy above the lowest (eV)
1: C1-Si2-C5-O6 177°; Si2-C5-O6-H19 177°; Si2-C5-C7-Br8 -180°, 0.000
2: C1-Si2-C5-O6 -43°; Si2-C5-O6-H19 70°; Si2-C5-C7-Br8 -63°, 0.086
3: C1-Si2-C5-O6 155°; Si2-C5-O6-H19 -171°; Si2-C5-C7-Br8 67°, 0.149
4: C1-Si2-C5-O6 55°; Si2-C5-O6-H19 -79°; Si2-C5-C7-Br8 172°, 0.158
5: C1-Si2-C5-O6 -81°; Si2-C5-O6-H19 -49°; Si2-C5-C7-Br8 65°, 0.161